Computed isomers (gas phase, 298.15 K)

C6H8N2O4 (±0.5 kcal/mol):

isomer: ΔH relative to the lowest isomer listed (kcal/mol)
- COC(=O)CNC(=O)OCC#N: 0.0
- CC(=O)OCOC(=O)CC=[N+]=[N-]: 33.5
- NC(=O)/C=N/OC(=O)C[C@H]1CO1: 55.4
- O=C(C[N+](=O)[O-])O/N=C\C1CC1: 122.2

C5H7NO3 (±0.19 kcal/mol):

- CC(=O)O/N=C/C=C\O: 0.0
- CC(=O)O/N=C\C=C\O: 5.4
- CC(=O)O/N=C/C=C/O: 5.9
- CC(=O)O/N=C\C=C/O: 6.7